## Computed deprotonation enthalpies (isolated molecules, 298.15 K, ±0.02 eV)

### Nc1ccc(N2CC2)cc1

ion formed: atom; deprotonation enthalpy (eV)
- [NH-]c1ccc(N2CC2)cc1: N; 15.976

### O=C(O)CC1CN1B(O)O

- O=C([O-])CC1CN1B(O)O: O; 14.405
- O=C(O)CC1CN1B([O-])O: O; 15.089
- O=C(O)[CH-]C1CN1B(O)O: C; 15.572

### O=CC1CN1C1CCC1

- O=C[C-]1CN1C1CCC1: C; 16.237